Heats of reaction, computed (gas phase, 298.15 K, machine-learned potential, ±0.02 eV):

reaction: heat of reaction (eV) | ΔG (eV)
- CC(N)(C#N)CCO + O -> CC(N)(CCO)C(N)=O: -0.897 | -0.411
- CC(N)(C#N)CCO -> CC(N)(C#N)CC=O + [H][H]: 0.792 | 0.406
- CC(N)(C#N)CCO -> C=CC(C)(N)C#N + O: 0.490 | -0.013
- CC(N)(C#N)CCO + C -> CC#N + CC(N)CCO: 0.068 | 0.008
- CC(N)(C#N)CN + ClCl -> CC(N)(C#N)C(N)Cl + Cl: -1.419 | -1.382
- CC(N)(C#N)CN + C -> CC#N + CC(N)CN: 0.194 | 0.129
- CC(N)(C#N)CN + C -> C#N + CC(C)(N)CN: 0.410 | 0.400
- CC(N)(C#N)CN + ClCl -> N#CC(N)(CN)CCl + Cl: -1.100 | -1.076
- CC(N)(C#N)CO + ClCl -> CC(N)(C#N)C(O)Cl + Cl: -1.423 | -1.379
- CC(N)(C#N)CO + C -> CC + N#CC(N)CO: 0.285 | 0.237
- CC(N)(C#N)CO -> CC(N)(C#N)C=O + [H][H]: 0.979 | 0.583
- CC(N)(C#N)CO + C -> CC#N + CC(N)CO: 0.105 | 0.048